Tautomers, calculated (isolated molecules, 298.15 K, ±1.5 to 3 kJ/mol)

{"tautomer_a": "C=C(O)OC1CN(C(C)=O)CCO1", "tautomer_b": "CC(=O)OC1CN(C(C)=O)CCO1", "delta_h_a_to_b_kj_per_mol": -112, "delta_g_a_to_b_kj_per_mol": -114}
{"tautomer_a": "C=C(O)OC1CN(C(=C)O)CCO1", "tautomer_b": "CC(=O)OC1CN(C(C)=O)CCO1", "delta_h_a_to_b_kj_per_mol": -206, "delta_g_a_to_b_kj_per_mol": -209}
{"tautomer_a": "C=C(O)N1CCOC(OC(C)=O)C1", "tautomer_b": "CC(=O)OC1CN(C(C)=O)CCO1", "delta_h_a_to_b_kj_per_mol": -105, "delta_g_a_to_b_kj_per_mol": -106}
{"tautomer_a": "NNC1(Nc2cc(O)[nH]n2)CNCC2CCOC21", "tautomer_b": "NNC1(Nc2cc(O)n[nH]2)CNCC2CCOC21", "delta_h_a_to_b_kj_per_mol": -33, "delta_g_a_to_b_kj_per_mol": -25}
{"tautomer_a": "NNC1(N=C2CC(O)=NN2)CNCC2CCOC21", "tautomer_b": "NNC1(Nc2cc(O)n[nH]2)CNCC2CCOC21", "delta_h_a_to_b_kj_per_mol": -47, "delta_g_a_to_b_kj_per_mol": -45}
{"tautomer_a": "NNC1(N=c2cc(O)[nH][nH]2)CNCC2CCOC21", "tautomer_b": "NNC1(Nc2cc(O)n[nH]2)CNCC2CCOC21", "delta_h_a_to_b_kj_per_mol": -81, "delta_g_a_to_b_kj_per_mol": -79}
{"tautomer_a": "NNC1(NC2=NNC(=O)C2)CNCC2CCOC21", "tautomer_b": "NNC1(Nc2cc(O)n[nH]2)CNCC2CCOC21", "delta_h_a_to_b_kj_per_mol": 8, "delta_g_a_to_b_kj_per_mol": 11}
{"tautomer_a": "C=C(O)OCNCS", "tautomer_b": "CC(=O)OCNCS", "delta_h_a_to_b_kj_per_mol": -120, "delta_g_a_to_b_kj_per_mol": -121}